**Calculated tautomeric equilibria (isolated molecules, 298.15 K, ±0.6 kcal/mol)**

tautomer A: tautomer B, ΔH (A to B) (kcal/mol), ΔG (A to B) (kcal/mol)
- c1ccc(Oc2ccn[nH]2)cc1: c1ccc(Oc2cc[nH]n2)cc1, -1.6, -1.5
- c1csc(-c2ccn[nH]2)c1: c1csc(-c2cc[nH]n2)c1, -1.2, -1.2
- c1csc(-c2cc[nH]n2)c1: c1csc(-c2ccn[nH]2)c1, 1.2, 1.2
- C#CC1=c2ccc(=C(O)O)cc2N=C1: C#Cc1c[nH]c2cc(C(=O)O)ccc12, -41.3, -41.1
- C#CC1C=Nc2cc(C(=O)O)ccc21: C#Cc1c[nH]c2cc(C(=O)O)ccc12, -17.0, -16.9
- C#CC1=C2C=CC(C(=O)O)C=C2N=C1: C#Cc1c[nH]c2cc(C(=O)O)ccc12, -36.0, -35.7
- C#CC1=C2C=CC(C(=O)OC)C=C2N=C1: C#Cc1c[nH]c2cc(C(=O)OC)ccc12, -35.5, -35.3
- C#CC1C=Nc2cc(C(=O)OC)ccc21: C#Cc1c[nH]c2cc(C(=O)OC)ccc12, -16.9, -16.8
- C#CC1=c2ccc(=C(O)OC)cc2N=C1: C#Cc1c[nH]c2cc(C(=O)OC)ccc12, -42.2, -42.0
- C#CC1C=Nc2cc(C(C)=O)ccc21: C#Cc1c[nH]c2cc(C(C)=O)ccc12, -16.9, -16.8
- C#Cc1c[nH]c2cc(C(=C)O)ccc12: C#Cc1c[nH]c2cc(C(C)=O)ccc12, -12.9, -13.2
- C#CC1=c2ccc(=C(C)O)cc2N=C1: C#Cc1c[nH]c2cc(C(C)=O)ccc12, -30.1, -29.6
- C#CC1=C2C=CC(C(=C)O)C=C2N=C1: C#Cc1c[nH]c2cc(C(C)=O)ccc12, -46.0, -46.1